## Geometry, computed (isolated molecules, Å, at the energy minimum)

34
C14H15N3OS
H -2.7646 -4.7905 2.2461
C -3.4486 -3.2136 -0.5227
H -4.0911 -3.3776 -1.3765
H -2.6714 -1.3601 -1.2492
C -1.8393 -1.9229 0.6772
C 3.6045 0.6419 -1.3016
N -3.4925 -4.1764 0.4309
H 1.8650 0.1115 0.6996
C 2.1898 1.1411 -1.1954
H 0.0819 1.6301 1.5156
C 0.3228 1.5973 0.4552
H 2.4049 1.7783 0.8494
C -0.9514 -0.8206 0.9253
C -2.6585 -2.0899 -0.4528
O 4.5127 1.2505 -1.8134
H 2.6717 3.2223 -1.2945
C -1.8723 -2.9069 1.6674
N -0.2467 -1.6992 2.9628
H 2.3043 2.5140 -2.8500
C 0.1228 2.9674 -0.1914
H -1.0248 -3.4576 3.5986
H 1.5706 0.4116 -1.7343
H -0.9160 3.2815 -0.0870
C 1.7574 1.1087 0.2732
H 0.4463 3.9973 -2.0536
C -2.7249 -4.0173 1.4873
N -0.2054 -0.7269 1.9972
C 0.5586 2.9893 -1.6538
H 3.7818 -0.3553 -0.8552
H -0.0981 2.3439 -2.2445
C 2.0030 2.5229 -1.8030
S -0.8902 0.4516 -0.2800
H 0.7345 3.6778 0.3720
C -1.0364 -2.7246 2.8014
SMILES: O=C[C@@H]1CCC[C@@H](Sc2nncc3cnccc23)C1